# Conformers, computed (isolated molecules, atoms numbered as in the SMILES, hydrogens last, ±0.1 kcal/mol)

## O=C(O)c1cccc(C(F)(F)F)c1

{"conformer": "1", "shape": "O1-C2-O3-H14 0°; O1-C2-C4-C5 0°; C7-C8-C9-F10 23°", "energy_above_the_lowest_kcal_per_mol": 0.00}
{"conformer": "2", "shape": "O1-C2-O3-H14 0°; O1-C2-C4-C5 -179°; C7-C8-C9-F10 -25°", "energy_above_the_lowest_kcal_per_mol": 0.15}
{"conformer": "3", "shape": "O1-C2-O3-H14 172°; O1-C2-C4-C5 -21°; C7-C8-C9-F10 -31°", "energy_above_the_lowest_kcal_per_mol": 6.44}
{"conformer": "4", "shape": "O1-C2-O3-H14 -172°; O1-C2-C4-C5 -158°; C7-C8-C9-F10 -91°", "energy_above_the_lowest_kcal_per_mol": 6.75}

## O=C(O)c1cccc(F)c1

{"conformer": "1", "shape": "O1-C2-O3-H11 0°; O1-C2-C4-C5 -179°", "energy_above_the_lowest_kcal_per_mol": 0.00}
{"conformer": "2", "shape": "O1-C2-O3-H11 -172°; O1-C2-C4-C5 -159°", "energy_above_the_lowest_kcal_per_mol": 6.15}

## O=C(O)c1cccc(S)c1

{"conformer": "1", "shape": "O1-C2-O3-H11 0°; O1-C2-C4-C5 180°; C7-C8-S9-H15 179°", "energy_above_the_lowest_kcal_per_mol": 0.00}
{"conformer": "2", "shape": "O1-C2-O3-H11 0°; O1-C2-C4-C5 0°; C7-C8-S9-H15 179°", "energy_above_the_lowest_kcal_per_mol": 0.13}
{"conformer": "3", "shape": "O1-C2-O3-H11 0°; O1-C2-C4-C5 -178°; C7-C8-S9-H15 1°", "energy_above_the_lowest_kcal_per_mol": 0.26}
{"conformer": "4", "shape": "O1-C2-O3-H11 173°; O1-C2-C4-C5 161°; C7-C8-S9-H15 -178°", "energy_above_the_lowest_kcal_per_mol": 5.93}
{"conformer": "5", "shape": "O1-C2-O3-H11 -172°; O1-C2-C4-C5 21°; C7-C8-S9-H15 -2°", "energy_above_the_lowest_kcal_per_mol": 6.39}

## O=Cc1cccc(C2CC2)c1

{"conformer": "1", "shape": "O1-C2-C3-C4 180°; C6-C7-C8-C9 -35°", "energy_above_the_lowest_kcal_per_mol": 0.00}
{"conformer": "2", "shape": "O1-C2-C3-C4 0°; C6-C7-C8-C9 -144°", "energy_above_the_lowest_kcal_per_mol": 0.11}
{"conformer": "3", "shape": "O1-C2-C3-C4 180°; C6-C7-C8-C9 -55°", "energy_above_the_lowest_kcal_per_mol": 1.08}

## O=Cc1cccc(O)c1

{"conformer": "1", "shape": "O1-C2-C3-C4 180°; C6-C7-O8-H14 -180°", "energy_above_the_lowest_kcal_per_mol": 0.00}
{"conformer": "2", "shape": "O1-C2-C3-C4 1°; C6-C7-O8-H14 0°", "energy_above_the_lowest_kcal_per_mol": 0.75}
{"conformer": "3", "shape": "O1-C2-C3-C4 0°; C6-C7-O8-H14 -180°", "energy_above_the_lowest_kcal_per_mol": 0.89}

## OCc1cccc(CO)c1

{"conformer": "1", "shape": "H11-O1-C2-C3 55°; O1-C2-C3-C4 -133°; C6-C7-C8-O9 -135°; C7-C8-O9-H19 55°", "energy_above_the_lowest_kcal_per_mol": 0.00}
{"conformer": "2", "shape": "H11-O1-C2-C3 -174°; O1-C2-C3-C4 -163°; C6-C7-C8-O9 46°; C7-C8-O9-H19 56°", "energy_above_the_lowest_kcal_per_mol": 0.59}
{"conformer": "3", "shape": "H11-O1-C2-C3 -54°; O1-C2-C3-C4 135°; C6-C7-C8-O9 -20°; C7-C8-O9-H19 173°", "energy_above_the_lowest_kcal_per_mol": 0.61}
{"conformer": "4", "shape": "H11-O1-C2-C3 177°; O1-C2-C3-C4 -2°; C6-C7-C8-O9 176°; C7-C8-O9-H19 178°", "energy_above_the_lowest_kcal_per_mol": 1.49}
{"conformer": "5", "shape": "H11-O1-C2-C3 171°; O1-C2-C3-C4 -36°; C6-C7-C8-O9 -35°; C7-C8-O9-H19 170°", "energy_above_the_lowest_kcal_per_mol": 1.96}